# Enthalpies of isomers, calculated (isolated molecules, 298.15 K)

## C10H5F3N6S (±0.013 eV)

isomer: relative enthalpy (eV)
- FC(F)(F)/C(=N/c1nncc2[nH]cnc12)c1nccs1: 0.000
- FC(F)(F)/C(=N\c1nncc2[nH]cnc12)c1nccs1: 0.012

## C15H16BrN3O (±0.013 eV)

- CO[C@@H]1Cc2ccc([C@@H](Br)Cc3ncccn3)nc2C1: 0.000
- CO[C@@H]1Cc2ccc([C@H](Br)Cc3ncccn3)nc2C1: 0.004

## C13H18N2OS2 (±0.012 eV)

- c1cc(OC[C@@]23CCCC[C@H]2SCSC3)cnn1: 0.000
- c1cc(OC[C@@]23CCCC[C@@H]2SCSC3)cnn1: 0.339

## C10H17N (±0.009 eV)

- C1C[C@@H]2[C@@H]3CC[C@@H]3CN[C@@H]2C1: 0.000
- C1C[C@@H]2[C@@H]3CC[C@@H]3CN[C@H]2C1: 0.058
- C1C[C@@H]2[C@H]3CC[C@@H]3CN[C@@H]2C1: 0.316
- C1C[C@@H]2[C@@H]3CC[C@H]3CN[C@H]2C1: 0.740

## C12H23N3O2S2 (±0.04 eV)

- O=S(=O)(N[C@@H]1CCCN1)[C@@H]1NC[C@@H]2CCSCC[C@H]21: 0.000
- CC(C)(C)N1C[C@@H](S(N)(=O)=O)[C@@]23CCNC[C@@H]2S[C@@H]13: 0.237
- COC(=O)N1C[C@@H](SC)C[C@@H]2CCCSC[C@]21NN: 0.260
- O=S(=O)(NCS[C@@H]1CCCCN1)[C@]12CCCN[C@H]1C2: 0.868

## C13H13F (±0.01 eV)

- C=C(C)/C=C/C=C/c1ccc(F)cc1: 0.000
- C=C(C)/C=C/C=C\c1ccc(F)cc1: 0.097
- C=C(C)/C=C\C=C\c1ccc(F)cc1: 0.176
- C=C(C)/C=C\C=C/c1ccc(F)cc1: 0.293

## C14H17NO (±0.011 eV)

- N#Cc1ccc([C@H]2CC[C@H](CO)CC2)cc1: 0.000
- N#Cc1ccc([C@H]2CC[C@@H](CO)CC2)cc1: 0.113

## C5H10O2 (±0.007 eV)

- COC[C@@H]1O[C@H]1C: 0.000
- COC[C@@H]1O[C@@H]1C: 0.060